Calculated electron affinities of radicals (gas phase, 298.15 K, ±0.02 eV):

| radical | anion | electron affinity (eV) |
| --- | --- | --- |
| COC1[CH]C(=O)N(Cc2ccccc2)CC1 | COC1[CH-]C(=O)N(Cc2ccccc2)CC1 | 1.954 |
| COC1CCN([NH])C(=O)C1 | COC1CCN([NH-])C(=O)C1 | 0.945 |
| COC1[CH]C(=O)N(N)CC1 | COC1[CH-]C(=O)N(N)CC1 | 1.930 |
| COC1CCN([O])C(=O)C1 | COC1CCN([O-])C(=O)C1 | 1.603 |
| COC1[CH]C(=O)N(O)CC1 | COC1[CH-]C(=O)N(O)CC1 | 2.171 |
| COC1[CH]C(=O)N(OC)CC1 | COC1[CH-]C(=O)N(OC)CC1 | 2.043 |
| COC1[CH]C(=O)N([N+](=O)[O-])CC1 | COC1[CH-]C(=O)N([N+](=O)[O-])CC1 | 2.630 |
| COC1CC[N]C(=O)C1 | COC1CC[N-]C(=O)C1 | 2.521 |
| COC1[CH]C(=O)NCC1 | COC1[CH-]C(=O)NCC1 | 1.818 |